A distorted molecule: calculated positions (bohr) and forces (hartree/bohr, ±0.00018); atoms in the order of the SMILES, hydrogens last

Oc1cc(-c2cccs2)[nH]n1

Energy above the relaxed shape: 0.0441 hartree

17
positions, forces
O 1.456 -7.154 1.939 0.0206 -0.0366 0.0014
C 1.513 -4.844 0.852 -0.0091 -0.0705 0.0180
C -0.019 -2.889 1.688 0.0598 0.0148 -0.0672
C 0.565 -1.055 -0.078 0.0121 -0.0204 -0.0359
C -0.345 1.423 -0.384 0.0029 0.0683 -0.0121
C -1.806 2.884 1.292 0.0204 -0.0720 -0.0199
C -2.263 5.246 0.500 -0.0098 0.0714 -0.0320
C -1.080 5.906 -1.778 -0.0148 -0.0012 0.0381
S 0.700 3.602 -2.959 -0.0053 -0.0508 0.0266
N 2.102 -2.201 -1.862 0.0236 0.0484 -0.0486
N 2.746 -4.580 -1.263 -0.0025 0.0160 0.0013
H 2.567 -8.445 1.063 -0.0238 0.0392 0.0138
H -1.210 -2.636 3.108 -0.0447 0.0006 0.0620
H -2.708 2.001 2.851 -0.0031 -0.0035 0.0140
H -3.505 6.561 1.488 0.0062 -0.0033 -0.0032
H -1.003 7.720 -2.597 -0.0036 0.0155 -0.0087
H 2.994 -1.417 -3.552 -0.0289 -0.0160 0.0525